Conformers, calculated (gas phase, atoms numbered as in the SMILES, hydrogens last, ±0.1 kcal/mol):

N#CCOC(=O)/C=C/[C@H]1CO1:

conformer: shape | energy above the lowest (kcal/mol)
- 1: C2-C3-O4-C5 -79°; C3-O4-C5-O6 -1°; O4-C5-C7-C8 -179°; C7-C8-C9-C10 -68° | 0.00
- 2: C2-C3-O4-C5 78°; C3-O4-C5-O6 1°; O4-C5-C7-C8 178°; C7-C8-C9-C10 -68° | 0.14
- 3: C2-C3-O4-C5 -179°; C3-O4-C5-O6 0°; O4-C5-C7-C8 -179°; C7-C8-C9-C10 -67° | 0.17
- 4: C2-C3-O4-C5 80°; C3-O4-C5-O6 1°; O4-C5-C7-C8 4°; C7-C8-C9-C10 -67° | 0.78

N#CCOC(=O)/C=C\CF:

- 1: C2-C3-O4-C5 77°; C3-O4-C5-O6 1°; O4-C5-C7-C8 178°; C7-C8-C9-F10 -178° | 0.00
- 2: C2-C3-O4-C5 179°; C3-O4-C5-O6 0°; O4-C5-C7-C8 -180°; C7-C8-C9-F10 180° | 0.13
- 3: C2-C3-O4-C5 179°; C3-O4-C5-O6 0°; O4-C5-C7-C8 1°; C7-C8-C9-F10 179° | 1.71

N#CCOC(=O)/C=C/F:

- 1: C2-C3-O4-C5 -79°; C3-O4-C5-O6 -1°; O4-C5-C7-C8 180° | 0.00
- 2: C2-C3-O4-C5 180°; C3-O4-C5-O6 0°; O4-C5-C7-C8 180° | 0.06
- 3: C2-C3-O4-C5 180°; C3-O4-C5-O6 0°; O4-C5-C7-C8 0° | 0.34
- 4: C2-C3-O4-C5 -80°; C3-O4-C5-O6 -2°; O4-C5-C7-C8 -5° | 0.52

N#CCOC(=O)/C=C\F:

- 1: C2-C3-O4-C5 179°; C3-O4-C5-O6 0°; O4-C5-C7-C8 -179° | 0.00
- 2: C2-C3-O4-C5 -80°; C3-O4-C5-O6 -1°; O4-C5-C7-C8 179° | 0.08
- 3: C2-C3-O4-C5 -78°; C3-O4-C5-O6 -1°; O4-C5-C7-C8 -1° | 0.11
- 4: C2-C3-O4-C5 180°; C3-O4-C5-O6 0°; O4-C5-C7-C8 0° | 0.26

N#Cc1ccc(/C=C/C(=O)OCCO)cc1:

- 1: C5-C6-C7-C8 -178°; C7-C8-C9-O10 0°; C8-C9-O11-C12 176°; C9-O11-C12-C13 73°; O11-C12-C13-O14 -94°; hydrogen bond O14-H···O10 1.92 Å | 0.00
- 2: C5-C6-C7-C8 -4°; C7-C8-C9-O10 -1°; C8-C9-O11-C12 -179°; C9-O11-C12-C13 -180°; O11-C12-C13-O14 -63° | 0.37
- 3: C5-C6-C7-C8 173°; C7-C8-C9-O10 177°; C8-C9-O11-C12 175°; C9-O11-C12-C13 72°; O11-C12-C13-O14 -96°; hydrogen bond O14-H···O10 1.93 Å | 0.81
- 4: C5-C6-C7-C8 9°; C7-C8-C9-O10 -176°; C8-C9-O11-C12 -180°; C9-O11-C12-C13 -177°; O11-C12-C13-O14 64° | 1.24